Bonds broken and formed (computed, gas phase, 298.15 K, bond dissociation enthalpies in kJ/mol, machine-learned potential, ±2 kJ/mol)

CS(=O)(=O)CNS(=O)(=O)CC(=O)O + C -> COC(=O)CS(=O)(=O)NCS(C)(=O)=O + [H][H]; broken O-H in CS(=O)(=O)CNS(=O)(=O)CC(=O)O 464.6, C-H in C 438.0; formed O-C in COC(=O)CS(=O)(=O)NCS(C)(=O)=O 381.3, H-H in [H][H] 435.4; ΔH 902.6 - 816.7 = 85.9 kJ/mol

CS(=O)(=O)CNS(=O)(=O)CCO + OO -> OCO + CS(=O)(=O)CNS(=O)(=O)CO; broken C-C in CS(=O)(=O)CNS(=O)(=O)CCO 379.1, O-O in OO 209.5; formed C-O in OCO 412.8, C-O in CS(=O)(=O)CNS(=O)(=O)CO 400.8; ΔH 588.6 - 813.6 = -225.0 kJ/mol